# Calculated effects of one substituent (isolated molecules, 298.15 K, machine-learned potential, ±2 kJ/mol)

## Bond dissociation enthalpy

substituent,molecule,product,bond dissociation enthalpy (kJ/mol)
carbamoyl,NC(=O)C1CCCO1,NC(=O)[C]1CCCO1 + [H],360
difluoromethyl,FC(F)C1CCCO1,FC(F)[C]1CCCO1 + [H],392
carboxy,O=C(O)C1CCCO1,O=C(O)[C]1CCCO1 + [H],355
methylsulfonyl,CS(=O)(=O)C1CCCO1,CS(=O)(=O)[C]1CCCO1 + [H],398
2-furyl,c1coc(C2CCCO2)c1,c1coc([C]2CCCO2)c1 + [H],338
methyl,CC1CCCO1,C[C]1CCCO1 + [H],388
trifluoromethyl,FC(F)(F)C1CCCO1,FC(F)(F)[C]1CCCO1 + [H],396
methoxycarbonyl,COC(=O)C1CCCO1,COC(=O)[C]1CCCO1 + [H],351

substituent,molecule,product,bond dissociation enthalpy (kJ/mol)
cyclopropyl,COC(=O)COC(=O)C(O)C1CC1,COC(=O)COC(=O)[C](O)C1CC1 + [H],347
trifluoromethyl,COC(=O)COC(=O)C(O)C(F)(F)F,COC(=O)COC(=O)[C](O)C(F)(F)F + [H],370
vinyl,C=CC(O)C(=O)OCC(=O)OC,C=C[C](O)C(=O)OCC(=O)OC + [H],305
isopropyl,COC(=O)COC(=O)C(O)C(C)C,COC(=O)COC(=O)[C](O)C(C)C + [H],350
benzyl,COC(=O)COC(=O)C(O)Cc1ccccc1,COC(=O)COC(=O)[C](O)Cc1ccccc1 + [H],346
amino,COC(=O)COC(=O)C(N)O,COC(=O)COC(=O)[C](N)O + [H],327
cyano,COC(=O)COC(=O)C(O)C#N,COC(=O)COC(=O)[C](O)C#N + [H],331
aminomethyl,COC(=O)COC(=O)C(O)CN,COC(=O)COC(=O)[C](O)CN + [H],360

## Proton affinity

substituent,molecule,product,proton affinity (kJ/mol)
acetamido,CC(=O)NCOC(=O)NCC=O,CC(=O)NCOC(=[OH+])NCC=O,930
formyl,O=CCNC(=O)OCC=O,O=CCNC(=[OH+])OCC=O,868
cyclopropyl,O=CCNC(=O)OCC1CC1,O=CCNC(=[OH+])OCC1CC1,882
carboxy,O=CCNC(=O)OCC(=O)O,O=CCNC(=[OH+])OCC(=O)O,874
isopropyl,CC(C)COC(=O)NCC=O,CC(C)COC(=[OH+])NCC=O,881
acetoxy,CC(=O)OCOC(=O)NCC=O,CC(=O)OCOC(=[OH+])NCC=O,895
tert-butyl,CC(C)(C)COC(=O)NCC=O,CC(C)(C)COC(=[OH+])NCC=O,882
methylthio,CSCOC(=O)NCC=O,CSCOC(=[OH+])NCC=O,883